Relaxed molecules, calculated positions (Å). Atoms in no particular order

{"atoms": ["C", "H", "F", "H", "C", "F", "C", "F", "H", "C"],
 "positions": [[-0.618, 1.304, 0.169], [0.951, -1.835, -0.284], [-1.332, 0.049, 2.206], [-1.177, -0.6, -0.963], [0.913, -0.757, -0.435], [1.791, -0.181, 0.42], [-0.462, -0.172, -0.264], [1.356, -0.505, -1.699], [-0.515, 2.315, -0.166], [-0.904, 0.384, 1.015]]}

Bonds of each atom but hydrogen, with their lengths:
C1: C7 1.546, H9 1.070, C10 1.282
F3: C10 1.309
C5: H2 1.089, F6 1.354, C7 1.504, F8 1.363
F6: C5 1.354
C7: C1 1.546, H4 1.088, C5 1.504, C10 1.463
F8: C5 1.363
C10: C1 1.282, F3 1.309, C7 1.463

Double bond: C1=C10

SMILES: FC1=C[C@H]1C(F)F

Atoms in the order of the SMILES: F3, C10, C1, C7, C5, F6, F8

{"atoms": ["H", "H", "H", "C", "C", "H", "H", "O", "C", "C", "H", "H", "C", "H", "H", "C", "H", "C", "H", "C", "C", "C", "C", "C", "N", "H", "H", "C"],
 "positions": [[-0.481, -0.518, 0.329], [2.687, 0.18, 3.119], [-0.928, 2.844, -3.642], [-0.345, 1.924, -3.671], [0.432, -0.012, 0.605], [-1.025, 1.075, -3.64], [-0.524, 0.575, -1.599], [1.624, 2.659, -2.545], [-2.381, -2.296, 0.824], [2.212, 0.383, 2.169], [-3.218, -3.39, -0.77], [0.213, 1.909, -4.602], [-1.538, -2.145, 1.679], [-3.34, -1.637, -0.935], [3.676, 1.821, 1.563], [0.641, 1.946, -2.526], [-4.383, -2.49, 0.2], [2.171, 1.582, 0.067], [1.08, -1.331, 3.711], [1.029, -0.292, 1.835], [-0.596, -2.038, 2.739], [0.496, -1.249, 2.802], [0.995, 0.914, -0.273], [2.765, 1.304, 1.293], [0.313, 1.118, -1.486], [2.599, 2.296, -0.615], [-0.794, -2.676, 3.592], [-3.382, -2.462, -0.225]]}

Bonds of each atom but hydrogen, with their lengths:
C4: H3 1.090, H6 1.088, H12 1.086, C16 1.511
C5: H1 1.080, C20 1.396, C23 1.395
O8: C16 1.215
C9: C13 1.210, C28 1.459
C10: H2 1.081, C20 1.402, C24 1.386
C13: C9 1.210, C21 1.422
C16: C4 1.511, O8 1.215, N25 1.369
C18: C23 1.395, C24 1.390, H26 1.076
C20: C5 1.396, C10 1.402, C22 1.461
C21: C13 1.422, C22 1.349, H27 1.083
C22: H19 1.084, C20 1.461, C21 1.349
C23: C5 1.395, C18 1.395, N25 1.406
C24: C10 1.386, H15 1.082, C18 1.390
N25: H7 1.004, C16 1.369, C23 1.406
C28: C9 1.459, H11 1.089, H14 1.089, H17 1.088

Double bonds: O8=C16, C21=C22
Triple bond: C9#C13
Aromatic bonds: C5:C20, C5:C23, C10:C20, C10:C24, C18:C23, C18:C24

SMILES: CC#C/C=C\c1cccc(NC(C)=O)c1

Atoms in the order of the SMILES: C28, C9, C13, C21, C22, C20, C10, C24, C18, C23, N25, C16, C4, O8, C5

{"atoms": ["C", "H", "H", "H", "H", "O", "C", "C", "H", "O", "H", "C", "H", "H", "H", "H", "H", "H", "H", "N", "C", "C", "N", "C", "C", "H"],
 "positions": [[0.471, 3.62, -2.064], [-0.467, -2.048, 2.809], [-0.525, 3.389, -2.415], [0.888, 4.578, -2.334], [-0.04, 0.219, 2.16], [1.251, -0.081, -2.746], [1.481, 0.322, -1.64], [-0.04, 0.197, 1.081], [2.416, 0.306, -0.038], [2.53, -0.092, -0.92], [-1.243, -2.975, -0.769], [-1.463, -1.864, 2.381], [2.166, 2.981, -0.999], [-0.388, 1.284, -1.319], [-0.231, -3.508, 0.584], [0.578, 2.118, 0.965], [-0.633, -0.796, -0.689], [-2.125, -2.674, 2.683], [-1.85, -0.933, 2.79], [-1.439, -1.795, 0.939], [-1.206, -3.085, 0.313], [1.163, 2.747, -1.336], [0.732, 1.238, 0.495], [0.634, 1.398, -0.946], [-0.673, -0.766, 0.392], [-1.985, -3.78, 0.619]]}

Bonds of each atom but hydrogen, with their lengths:
C1: H3 1.081, H4 1.079, C22 1.331
O6: C7 1.199
C7: O6 1.199, O10 1.338, C24 1.535
C8: H5 1.079, N23 1.422, C25 1.343
O10: C7 1.338, H9 0.974
C12: H2 1.100, H18 1.089, H19 1.088, N20 1.444
N20: C12 1.444, C21 1.453, C25 1.395
C21: H11 1.088, H15 1.097, N20 1.453, H26 1.088
C22: C1 1.331, H13 1.084, C24 1.501
N23: C8 1.422, H16 1.009, C24 1.453
C24: C7 1.535, H14 1.094, C22 1.501, N23 1.453
C25: C8 1.343, H17 1.082, N20 1.395

Double bonds: C1=C22, O6=C7, C8=C25

SMILES: C=C[C@H](N/C=C/N(C)C)C(=O)O

Atoms in the order of the SMILES: C1, C22, C24, N23, C8, C25, N20, C21, C12, C7, O6, O10

{"atoms": ["H", "O", "N", "C", "H", "H", "C", "H", "H", "C", "O", "H", "H", "C", "H", "H", "H", "Si", "H", "C"],
 "positions": [[0.202, -1.555, 1.329], [-0.998, -0.831, -0.205], [-0.998, -3.342, -0.935], [0.135, -1.554, 0.238], [0.82, 3.933, -0.287], [-1.213, 0.932, 1.637], [0.206, 1.797, -0.445], [2.401, 1.995, -0.112], [1.059, -1.126, -0.158], [0.519, 3.082, 0.304], [0.986, -3.765, 0.09], [-2.475, 1.135, -0.433], [0.376, 1.844, -1.514], [0.085, -3.003, -0.209], [-0.081, 3.322, 1.17], [-1.701, -2.655, -1.128], [1.492, 1.39, 1.343], [-1.183, 0.764, 0.165], [-1.089, -4.288, -1.257], [1.457, 1.929, 0.407]]}

Bonds of each atom but hydrogen, with their lengths:
O2: C4 1.415, Si18 1.648
N3: C14 1.347, H16 1.002, H19 1.003
C4: H1 1.093, O2 1.415, H9 1.093, C14 1.517
C7: C10 1.520, H13 1.083, Si18 1.835, C20 1.519
C10: H5 1.079, C7 1.520, H15 1.081, C20 1.490
O11: C14 1.217
C14: N3 1.347, C4 1.517, O11 1.217
Si18: O2 1.648, H6 1.482, C7 1.835, H12 1.471
C20: C7 1.519, H8 1.079, C10 1.490, H17 1.081

Double bond: O11=C14

SMILES: NC(=O)CO[SiH2]C1CC1

Atoms in the order of the SMILES: N3, C14, O11, C4, O2, Si18, C7, C20, C10

{"atoms": ["H", "H", "C", "H", "C", "N", "H", "H", "O", "H", "H", "O", "C", "C", "C", "H", "O", "H", "Cl", "C", "H", "H", "C", "H"],
 "positions": [[2.334, -1.114, 0.86], [0.897, -0.618, 1.767], [-1.581, -2.449, -0.868], [-1.899, 2.769, 0.142], [-2.024, 1.768, -0.258], [0.51, -1.582, -0.006], [3.436, 1.112, 0.921], [1.723, 0.667, -0.866], [0.182, 1.38, 0.3], [0.857, -1.877, -0.901], [-1.967, -1.734, -1.596], [-1.4, -1.151, 1.133], [-0.836, -1.675, 0.187], [-0.69, 1.223, -0.707], [2.443, 1.557, 0.966], [2.141, 1.627, 2.011], [-0.448, 0.705, -1.763], [-0.949, -3.166, -1.387], [-3.202, 1.814, -1.57], [1.458, 0.716, 0.19], [-2.392, 1.11, 0.526], [-2.419, -2.958, -0.405], [1.335, -0.686, 0.772], [2.494, 2.562, 0.553]]}

Bonds of each atom but hydrogen, with their lengths:
C3: H11 1.091, C13 1.506, H18 1.088, H22 1.084
C5: H4 1.085, C14 1.509, Cl19 1.764, H21 1.088
N6: H10 1.004, C13 1.363, C23 1.445
O9: C14 1.341, C20 1.443
O12: C13 1.220
C13: C3 1.506, N6 1.363, O12 1.220
C14: C5 1.509, O9 1.341, O17 1.201
C15: H7 1.089, H16 1.090, C20 1.510, H24 1.088
O17: C14 1.201
Cl19: C5 1.764
C20: H8 1.090, O9 1.443, C15 1.510, C23 1.523
C23: H1 1.090, H2 1.089, N6 1.445, C20 1.523

Double bonds: O12=C13, C14=O17

SMILES: CC(=O)NC[C@H](C)OC(=O)CCl

Atoms in the order of the SMILES: C3, C13, O12, N6, C23, C20, C15, O9, C14, O17, C5, Cl19

{"atoms": ["H", "O", "H", "C", "H", "C", "O", "H", "C", "C", "H", "H", "H", "H", "H", "C", "C", "H", "H", "H", "H", "H", "O", "H", "C", "C", "H", "C", "C", "C"],
 "positions": [[-1.193, -1.811, 0.791], [-2.406, -0.274, 1.416], [-1.157, -2.512, -1.298], [2.341, 0.097, 1.813], [-4.055, -1.08, 0.445], [1.248, 2.015, 0.134], [-1.86, -0.652, -0.768], [-1.65, -1.384, -2.606], [1.211, 2.198, 1.512], [1.757, 1.237, 2.356], [0.755, 3.086, 1.926], [-0.362, 0.833, -2.023], [2.767, -0.655, 2.462], [-0.537, -0.139, 0.742], [2.536, -0.084, -2.2], [-1.42, -0.755, 0.58], [0.416, 0.136, -2.344], [0.816, 2.765, -0.519], [1.728, 1.375, 3.427], [-3.321, -2.111, 1.699], [2.809, -0.978, 0.014], [-4.239, -0.662, 2.164], [0.205, -1.132, -1.737], [0.368, 0.032, -3.432], [2.371, -0.082, 0.433], [1.824, 0.873, -0.421], [1.985, 1.573, -2.441], [-3.569, -1.081, 1.421], [-1.147, -1.475, -1.641], [1.778, 0.643, -1.907]]}

Bonds of each atom but hydrogen, with their lengths:
O2: C16 1.379, C28 1.416
C4: C10 1.391, H13 1.081, C25 1.392
C6: C9 1.391, H18 1.084, C26 1.394
O7: C16 1.422, C29 1.396
C9: C6 1.391, C10 1.391, H11 1.081
C10: C4 1.391, C9 1.391, H19 1.080
C16: H1 1.101, O2 1.379, O7 1.422, H14 1.089
C17: H12 1.093, O23 1.422, H24 1.094, C30 1.518
O23: C17 1.422, C29 1.398
C25: C4 1.392, H21 1.082, C26 1.393
C26: C6 1.394, C25 1.393, C30 1.504
C28: O2 1.416, H5 1.090, H20 1.095, H22 1.085
C29: H3 1.092, O7 1.396, H8 1.092, O23 1.398
C30: H15 1.090, C17 1.518, C26 1.504, H27 1.092

Aromatic bonds: C4:C10, C4:C25, C6:C9, C6:C26, C9:C10, C25:C26

SMILES: COCOCOCCc1ccccc1

Atoms in the order of the SMILES: C28, O2, C16, O7, C29, O23, C17, C30, C26, C25, C4, C10, C9, C6